# Conformers of CP(C)c1c(Cl)ncnc1C(N)=O (computed, isolated molecules, atoms numbered as in the SMILES, hydrogens last, from a machine-learned potential, ±0.1 kcal/mol)

{"conformer": "1", "shape": "C1-P2-C4-C5 -99°; N9-C10-C11-N12 -38°; C10-C11-N12-H21 17°", "delta_e_kcal_per_mol": 0.00}
{"conformer": "2", "shape": "C1-P2-C4-C5 24°; N9-C10-C11-N12 -28°; C10-C11-N12-H21 14°", "delta_e_kcal_per_mol": 0.56}
{"conformer": "3", "shape": "C1-P2-C4-C5 -53°; N9-C10-C11-N12 29°; C10-C11-N12-H21 -168°", "delta_e_kcal_per_mol": 0.67}